Reaction enthalpies from bond strengths, computed (isolated molecules, 298.15 K, bond dissociation enthalpies in kcal/mol, ±0.5 kcal/mol):

Nc1ncccc1F + CCl (chloromethane) -> CNc1ncccc1F + Cl (hydrogen chloride): ΔH -0.9 kcal/mol
  broken: N-H in Nc1ncccc1F 96.6, C-Cl in CCl (chloromethane) 83.6
  formed: N-C in CNc1ncccc1F 78.1, H-Cl in Cl (hydrogen chloride) 103.0